Relaxed molecules, calculated positions (Å). Atoms in the order of the SMILES, hydrogens last

OCC(=S)CCl

Positions:
O1 -1.659 0.146 -0.581
C2 -0.869 -0.847 0.036
C3 0.383 -0.305 0.691
S4 1.073 -1.034 1.958
C5 0.960 0.947 0.103
Cl6 1.278 0.717 -1.650
H7 -1.267 0.356 -1.432
H8 -0.563 -1.620 -0.676
H9 -1.479 -1.325 0.798
H10 1.900 1.202 0.574
H11 0.246 1.763 0.180

Bonds of each atom but hydrogen, with their lengths:
O1: C2 1.411, H7 0.960
C2: O1 1.411, C3 1.513, H8 1.095, H9 1.087
C3: C2 1.513, S4 1.616, C5 1.499
S4: C3 1.616
C5: C3 1.499, Cl6 1.796, H10 1.082, H11 1.087
Cl6: C5 1.796

O=CCC(=O)/C=C\Br

Positions:
O1 0.922 -1.782 -0.804
C2 0.194 -1.783 0.157
C3 -0.945 -0.809 0.341
C4 -0.899 0.331 -0.647
O5 -1.776 0.453 -1.479
C6 0.205 1.322 -0.648
C7 1.188 1.571 0.218
Br8 1.566 0.689 1.835
H9 0.309 -2.534 0.955
H10 -0.944 -0.448 1.370
H11 -1.879 -1.350 0.176
H12 0.167 1.973 -1.513
H13 1.892 2.367 0.040

Bonds of each atom but hydrogen, with their lengths:
O1: C2 1.206
C2: O1 1.206, C3 1.510, H9 1.102
C3: C2 1.510, C4 1.509, H10 1.090, H11 1.092
C4: C3 1.509, O5 1.215, C6 1.484
O5: C4 1.215
C6: C4 1.484, C7 1.334, H12 1.083
C7: C6 1.334, Br8 1.880, H13 1.077
Br8: C7 1.880

COc1ccc([C@H](N)CC(C)C)cc1

Positions:
C1 -4.681 -0.214 1.806
O2 -4.076 -0.866 0.707
C3 -2.882 -0.371 0.284
C4 -2.216 0.695 0.876
C5 -0.992 1.112 0.347
C6 -0.422 0.490 -0.753
C7 0.918 0.925 -1.292
N8 0.809 1.147 -2.738
C9 1.994 -0.137 -1.065
C10 2.232 -0.538 0.388
C11 3.223 -1.694 0.447
C12 2.732 0.628 1.234
C13 -1.113 -0.577 -1.339
C14 -2.323 -1.007 -0.830
H15 -4.056 -0.280 2.699
H16 -4.878 0.836 1.581
H17 -5.619 -0.728 1.983
H18 -2.627 1.207 1.731
H19 -0.479 1.945 0.811
H20 1.206 1.837 -0.754
H21 1.699 1.458 -3.108
H22 0.135 1.877 -2.928
H23 1.713 -1.019 -1.647
H24 2.937 0.231 -1.488
H25 1.280 -0.881 0.803
H26 2.866 -2.549 -0.130
H27 4.190 -1.392 0.037
H28 3.384 -2.021 1.475
H29 1.996 1.429 1.305
H30 2.961 0.299 2.248
H31 3.646 1.047 0.804
H32 -0.693 -1.059 -2.212
H33 -2.863 -1.829 -1.277

Bonds of each atom but hydrogen, with their lengths:
C1: O2 1.414, H15 1.092, H16 1.092, H17 1.084
O2: C1 1.414, C3 1.360
C3: O2 1.360, C4 1.389, C14 1.399
C4: C3 1.389, C5 1.397, H18 1.078
C5: C4 1.397, C6 1.386, H19 1.083
C6: C5 1.386, C7 1.508, C13 1.400
C7: C6 1.508, N8 1.467, C9 1.529, H20 1.097
N8: C7 1.467, H21 1.013, H22 1.012
C9: C7 1.529, C10 1.526, H23 1.093, H24 1.097
C10: C9 1.526, C11 1.524, C12 1.525, H25 1.094
C11: C10 1.524, H26 1.092, H27 1.093, H28 1.091
C12: C10 1.525, H29 1.090, H30 1.090, H31 1.094
C13: C6 1.400, C14 1.381, H32 1.082
C14: C3 1.399, C13 1.381, H33 1.080

CC(C)(C)/C=C\C=C\c1ccco1

Positions:
C1 2.858 1.216 2.452
C2 1.788 0.870 1.414
C3 2.485 0.623 0.072
C4 0.828 2.058 1.300
C5 1.063 -0.375 1.891
C6 0.053 -1.045 1.308
C7 -0.614 -0.750 0.057
C8 -1.615 -1.519 -0.414
C9 -2.321 -1.291 -1.645
C10 -3.343 -1.970 -2.246
C11 -3.635 -1.276 -3.459
C12 -2.774 -0.230 -3.507
O13 -1.965 -0.221 -2.413
H14 2.405 1.404 3.427
H15 3.573 0.400 2.559
H16 3.406 2.110 2.153
H17 1.776 0.386 -0.719
H18 3.041 1.514 -0.226
H19 3.187 -0.207 0.152
H20 0.349 2.256 2.258
H21 0.046 1.884 0.564
H22 1.380 2.952 1.003
H23 1.414 -0.777 2.836
H24 -0.320 -1.921 1.827
H25 -0.308 0.108 -0.525
H26 -1.940 -2.385 0.150
H27 -3.820 -2.854 -1.861
H28 -4.382 -1.520 -4.193
H29 -2.615 0.561 -4.216

Bonds of each atom but hydrogen, with their lengths:
C1: C2 1.530, H14 1.091, H15 1.090, H16 1.090
C2: C1 1.530, C3 1.532, C4 1.532, C5 1.518
C3: C2 1.532, H17 1.088, H18 1.092, H19 1.090
C4: C2 1.532, H20 1.089, H21 1.088, H22 1.092
C5: C2 1.518, C6 1.345, H23 1.085
C6: C5 1.345, C7 1.448, H24 1.084
C7: C6 1.448, C8 1.347, H25 1.081
C8: C7 1.347, C9 1.437, H26 1.083
C9: C8 1.437, C10 1.366, O13 1.364
C10: C9 1.366, C11 1.428, H27 1.076
C11: C10 1.428, C12 1.356, H28 1.075
C12: C11 1.356, O13 1.361, H29 1.074
O13: C9 1.364, C12 1.361